Effects of one substituent (calculated, gas phase, 298.15 K, ±2 kJ/mol)

Bond dissociation enthalpy

substituent: molecule; product; bond dissociation enthalpy (kJ/mol)
H: CC(N)C(=O)O; C[CH]C(=O)O + [NH2]; 333
difluoromethyl: NC(CC(F)F)C(=O)O; [NH2] + O=C(O)[CH]CC(F)F; 339
carboxy: NC(CC(=O)O)C(=O)O; [NH2] + O=C(O)[CH]CC(=O)O; 342
isopropenyl: C=C(C)CC(N)C(=O)O; C=C(C)C[CH]C(=O)O + [NH2]; 343
mercapto: NC(CS)C(=O)O; [NH2] + O=C(O)[CH]CS; 344
methoxy: COCC(N)C(=O)O; COC[CH]C(=O)O + [NH2]; 346

methylthio: CSCCCCCN(C)C; CSCCCC[CH]N(C)C + [H]; 384
vinyl: C=CCCCCCN(C)C; C=CCCCC[CH]N(C)C + [H]; 385
ethynyl: C#CCCCCCN(C)C; C#CCCCC[CH]N(C)C + [H]; 385
fluoro: CN(C)CCCCCF; CN(C)[CH]CCCCF + [H]; 385
formyl: CN(C)CCCCCC=O; CN(C)[CH]CCCCC=O + [H]; 385
nitro: CN(C)CCCCC[N+](=O)[O-]; CN(C)[CH]CCCC[N+](=O)[O-] + [H]; 385
methoxy: COCCCCCN(C)C; COCCCC[CH]N(C)C + [H]; 386
carbamoyl: CN(C)CCCCCC(N)=O; CN(C)[CH]CCCCC(N)=O + [H]; 390

Deprotonation enthalpy

substituent: molecule; product; deprotonation enthalpy (kJ/mol)
nitro: COC(=O)C(O)[N+](=O)[O-]; COC(=O)[C-](O)[N+](=O)[O-]; 1412
acetyl: COC(=O)C(O)C(C)=O; COC(=O)[C-](O)C(C)=O; 1426
methylsulfonyl: COC(=O)C(O)S(C)(=O)=O; COC(=O)[C-](O)S(C)(=O)=O; 1461
ethynyl: C#CC(O)C(=O)OC; C#C[C-](O)C(=O)OC; 1476
vinyl: C=CC(O)C(=O)OC; C=C[C-](O)C(=O)OC; 1483
hydroxymethyl: COC(=O)C(O)CO; COC(=O)[C-](O)CO; 1530
bromo: COC(=O)C(O)Br; COC(=O)[C-](O)Br; 1538
fluoro: COC(=O)C(O)F; COC(=O)[C-](O)F; 1579